Enthalpies of homolysis, computed (gas phase, 298.15 K, some bonds left out, from a machine-learned potential, ±0.5 kcal/mol)

CC(=O)N(S)C(=O)O:

| bond | radicals formed | enthalpy of homolysis (kcal/mol) |
| --- | --- | --- |
| C-C | methyl radical ([CH3]) + O=[C]N(S)C(=O)O | 91.3 |
| C-N | acetyl radical (C[C]=O) + O=C(O)[N]S | 75.0 |
| N-S | CC(=O)[N]C(=O)O + sulfanyl radical ([SH]) | 74.5 |
| C-N | CC(=O)[N]S + O=[C]O | 77.5 |
| C-O | CC(=O)N(S)[C]=O + hydroxyl radical ([OH]) | 107.7 |
| C-H | [CH2]C(=O)N(S)C(=O)O + hydrogen atom ([H]) | 98.1 |
| S-H | CC(=O)N([S])C(=O)O + hydrogen atom ([H]) | 78.8 |

OCc1c[nH]nn1:

| bond | radicals formed | enthalpy of homolysis (kcal/mol) |
| --- | --- | --- |
| C-O | hydroxyl radical ([OH]) + [CH2]c1c[nH]nn1 | 84.1 |
| C-C | [CH2]O + [c]1c[nH]nn1 | 107.6 |
| O-H | [O]Cc1c[nH]nn1 + hydrogen atom ([H]) | 105.5 |
| C-H | O[CH]c1c[nH]nn1 + hydrogen atom ([H]) | 86.9 |
| C-H | OCc1[c][nH]nn1 + hydrogen atom ([H]) | 121.6 |
| N-H | OCC1=C[N]N=N1 + hydrogen atom ([H]) | 105.5 |

CC(C)(C)C1C=CC1:

| bond | radicals formed | enthalpy of homolysis (kcal/mol) |
| --- | --- | --- |
| C-C | methyl radical ([CH3]) + C[C](C)C1C=CC1 | 86.7 |
| C-C | tert-butyl radical (C[C](C)C) + [CH]1C=CC1 | 77.9 |
| C-H | [CH2]C(C)(C)C1C=CC1 + hydrogen atom ([H]) | 101.7 |
| C-H | CC(C)(C)[C]1C=CC1 + hydrogen atom ([H]) | 88.7 |
| C-H | CC(C)(C)C1[C]=CC1 + hydrogen atom ([H]) | 111.0 |
| C-H | CC(C)(C)C1C=[C]C1 + hydrogen atom ([H]) | 111.1 |
| C-H | CC(C)(C)C1[CH]C=C1 + hydrogen atom ([H]) | 90.4 |

C#CCC(N)COC:

| bond | radicals formed | enthalpy of homolysis (kcal/mol) |
| --- | --- | --- |
| C-C | [C]#C + [CH2]C(N)COC | 126.0 |
| C-C | C#C[CH2] + COC[CH]N | 72.8 |
| C-N | C#CC[CH]COC + amino radical ([NH2]) | 89.2 |
| C-C | C#CC[CH]N + [CH2]OC | 81.3 |
| C-O | C#CCC([CH2])N + methoxy radical (C[O]) | 86.9 |
| C-O | C#CCC(N)C[O] + methyl radical ([CH3]) | 83.8 |
| C-H | [C]#CCC(N)COC + hydrogen atom ([H]) | 133.1 |
| C-H | C#C[CH]C(N)COC + hydrogen atom ([H]) | 89.8 |
| C-H | C#CC[C](N)COC + hydrogen atom ([H]) | 92.1 |
| N-H | C#CCC([NH])COC + hydrogen atom ([H]) | 101.1 |
| C-H | C#CCC(N)[CH]OC + hydrogen atom ([H]) | 95.9 |
| C-H | C#CCC(N)CO[CH2] + hydrogen atom ([H]) | 96.9 |

CSCN=CCC#N:

| bond | radicals formed | enthalpy of homolysis (kcal/mol) |
| --- | --- | --- |
| C-S | methyl radical ([CH3]) + N#CCC=NC[S] | 74.4 |
| C-S | C[S] + [CH2]N=CCC#N | 62.1 |
| C-N | [CH2]SC + [N]=CCC#N | 70.3 |
| C-C | [CH]=NCSC + [CH2]C#N | 83.4 |
| C-C | [CH2]C=NCSC + [C]#N | 108.3 |
| C-H | [CH2]SCN=CCC#N + hydrogen atom ([H]) | 95.8 |
| C-H | CS[CH]N=CCC#N + hydrogen atom ([H]) | 82.3 |
| C-H | CSCN=[C]CC#N + hydrogen atom ([H]) | 99.5 |
| C-H | CSCN=C[CH]C#N + hydrogen atom ([H]) | 84.9 |

O=C(NCS)OCCO:

| bond | radicals formed | enthalpy of homolysis (kcal/mol) |
| --- | --- | --- |
| C-N | O=[C]OCCO + [NH]CS | 102.4 |
| C-N | [NH]C(=O)OCCO + [CH2]S | 91.6 |
| C-S | [CH2]NC(=O)OCCO + sulfanyl radical ([SH]) | 69.4 |
| C-O | O=[C]NCS + [O]CCO | 101.0 |
| C-O | [O]C(=O)NCS + [CH2]CO | 92.2 |
| C-C | [CH2]OC(=O)NCS + [CH2]O | 87.9 |
| C-O | [CH2]COC(=O)NCS + hydroxyl radical ([OH]) | 96.2 |
| N-H | O=C([N]CS)OCCO + hydrogen atom ([H]) | 108.5 |
| C-H | O=C(N[CH]S)OCCO + hydrogen atom ([H]) | 92.6 |
| S-H | O=C(NC[S])OCCO + hydrogen atom ([H]) | 88.4 |
| C-H | O=C(NCS)O[CH]CO + hydrogen atom ([H]) | 99.8 |
| C-H | O=C(NCS)OC[CH]O + hydrogen atom ([H]) | 91.2 |
| O-H | [O]CCOC(=O)NCS + hydrogen atom ([H]) | 107.1 |